**Conformers, computed (isolated molecules, atoms numbered as in the SMILES, hydrogens last, machine-learned potential, ±0.1 kcal/mol)**

**CCNCC1CC1**

conformer: shape | relative energy (kcal/mol)
- 1: C1-C2-N3-C4 -176°; C2-N3-C4-C5 176°; N3-C4-C5-C6 -85° | 0.00
- 2: C1-C2-N3-C4 -174°; C2-N3-C4-C5 -72°; N3-C4-C5-C6 163° | 0.73
- 3: C1-C2-N3-C4 75°; C2-N3-C4-C5 172°; N3-C4-C5-C6 -84° | 0.75
- 4: C1-C2-N3-C4 -179°; C2-N3-C4-C5 65°; N3-C4-C5-C6 149° | 0.93
- 5: C1-C2-N3-C4 -177°; C2-N3-C4-C5 175°; N3-C4-C5-C6 149° | 1.01

**CCNCCO**

- 1: C1-C2-N3-C4 -177°; C2-N3-C4-C5 -171°; N3-C4-C5-O6 57°; C4-C5-O6-H17 -39°; hydrogen bond O6-H···N3 2.24 Å | 0.00
- 2: C1-C2-N3-C4 -175°; C2-N3-C4-C5 -81°; N3-C4-C5-O6 -54°; C4-C5-O6-H17 37°; hydrogen bond O6-H···N3 2.20 Å | 0.05
- 3: C1-C2-N3-C4 61°; C2-N3-C4-C5 165°; N3-C4-C5-O6 -56°; C4-C5-O6-H17 40°; hydrogen bond O6-H···N3 2.22 Å | 0.75
- 4: C1-C2-N3-C4 177°; C2-N3-C4-C5 -174°; N3-C4-C5-O6 64°; C4-C5-O6-H17 -171° | 1.43
- 5: C1-C2-N3-C4 71°; C2-N3-C4-C5 -103°; N3-C4-C5-O6 -52°; C4-C5-O6-H17 44°; hydrogen bond O6-H···N3 2.22 Å | 1.69

**CCNCF**

- 1: C1-C2-N3-C4 176°; C2-N3-C4-F5 62° | 0.00
- 2: C1-C2-N3-C4 -73°; C2-N3-C4-F5 -62° | 0.81
- 3: C1-C2-N3-C4 177°; C2-N3-C4-F5 -87° | 3.95
- 4: C1-C2-N3-C4 -70°; C2-N3-C4-F5 97° | 4.12

**CCNCN(C)C**

- 1: C1-C2-N3-C4 177°; C2-N3-C4-N5 75°; N3-C4-N5-C6 -170° | 0.00
- 2: C1-C2-N3-C4 178°; C2-N3-C4-N5 -180°; N3-C4-N5-C6 -68° | 0.22
- 3: C1-C2-N3-C4 65°; C2-N3-C4-N5 71°; N3-C4-N5-C6 65° | 1.02
- 4: C1-C2-N3-C4 -80°; C2-N3-C4-N5 86°; N3-C4-N5-C6 65° | 1.26
- 5: C1-C2-N3-C4 176°; C2-N3-C4-N5 172°; N3-C4-N5-C6 -62° | 1.27

**CCNCNC(C)=O**

- 1: C1-C2-N3-C4 -176°; C2-N3-C4-N5 -179°; N3-C4-N5-C6 -74°; C4-N5-C6-C7 175° | 0.00
- 2: C1-C2-N3-C4 -177°; C2-N3-C4-N5 -77°; N3-C4-N5-C6 107°; C4-N5-C6-C7 -177° | 0.16
- 3: C1-C2-N3-C4 180°; C2-N3-C4-N5 79°; N3-C4-N5-C6 -107°; C4-N5-C6-C7 176° | 0.18
- 4: C1-C2-N3-C4 68°; C2-N3-C4-N5 -96°; N3-C4-N5-C6 122°; C4-N5-C6-C7 -177° | 1.14

**CN(C)CNCBr**

- 1: C1-N2-C4-N5 -71°; N2-C4-N5-C6 172°; C4-N5-C6-Br7 62° | 0.00
- 2: C1-N2-C4-N5 65°; N2-C4-N5-C6 161°; C4-N5-C6-Br7 64° | 1.17
- 3: C1-N2-C4-N5 -78°; N2-C4-N5-C6 137°; C4-N5-C6-Br7 -68° | 2.35
- 4: C1-N2-C4-N5 -171°; N2-C4-N5-C6 63°; C4-N5-C6-Br7 -83° | 2.81